Enthalpies of isomers, calculated (isolated molecules, 298.15 K):

C11H12N2 (±0.02 eV)

isomer: ΔH relative to the lowest isomer listed (eV)
Cc1cc(Cc2ccccc2)n[nH]1: 0.817
CCc1cc(-c2ccccc2)n[nH]1: 0.752
N#CCc1cccc(/C=C/CN)c1: 1.315
C=Cc1cccc2cc(CN)[nH]c12: 0.842
N#CC/C=C/c1cccc(CN)c1: 1.300
C(#CC1CCCC1)c1ccnnc1: 3.282
CCc1ccc2ccc(N)cc2n1: 0.000
C#CC[C@@H]1N[C@H]1c1ccc(N)cc1: 3.142

C9H9N5 (±0.03 eV)

c1ccc(CNc2cnncn2)nc1: 0.028
C[C@@H](c1cccnn1)c1ccnnn1: 1.906
Cc1ccnnc1Cc1ncncn1: 0.000

C11H11NO3 (±0.011 eV)

O=C(OC1(/C=N\O)CC1)c1ccccc1: 0.049
O=C(OC1(/C=N/O)CC1)c1ccccc1: 0.000